**Computed geometry and vibrations (gas phase, Å, at the energy minimum)**

C#Cc1c(C)cc2c(c1P(C)C)[C@H](SC)[C@@H](C(=O)OC)[C@H]2C, C18H23O2PS

Harmonic vibrations (cm^-1): 34, 37, 43, 58, 65, 69, 76, 104, 121, 138, 144, 146, 153, 160, 163, 180, 183, 187, 196, 207, 220, 235, 249, 253, 262, 298, 309, 326, 356, 366, 393, 416, 437, 471, 507, 527, 559, 613, 628, 636, 653, 663, 686, 705, 728, 739, 752, 778, 801, 828, 831, 849, 860, 868, 890, 897, 929, 944, 971, 975, 984, 1000, 1020, 1034, 1059, 1063, 1080, 1126, 1142, 1185, 1201, 1212, 1219, 1219, 1233, 1270, 1278, 1291, 1312, 1321, 1325, 1326, 1345, 1356, 1361, 1414, 1418, 1433, 1461, 1464, 1474, 1476, 1477, 1477, 1485, 1488, 1489, 1495, 1500, 1501, 1508, 1512, 1598, 1636, 1784, 2150, 3027, 3035, 3038, 3038, 3039, 3040, 3064, 3084, 3106, 3110, 3114, 3117, 3122, 3122, 3125, 3129, 3138, 3144, 3145, 3151, 3172, 3178, 3456
Zero-point energy: 229.8 kcal/mol
Entropy at 298.15 K (vibrations below 60 cm^-1 counted as 60): 707.5 J/(mol K)
Rotational constants (GHz): 0.321, 0.202, 0.168

45
C#Cc1c(C)cc2c(c1P(C)C)[C@H](SC)[C@@H](C(=O)OC)[C@H]2C
C -0.68 -1.09 -2.26
P 1.58 1.48 1.52
H -4.60 1.03 0.22
C 0.53 -3.98 0.74
H -4.02 1.21 1.88
C 0.79 -1.46 -1.94
C 1.31 -0.30 -1.06
C -2.47 1.04 0.41
C 3.63 0.33 -2.39
C -3.83 1.48 0.84
H 1.54 -4.40 0.73
H -1.23 -2.90 -3.31
H -3.93 2.57 0.77
H 0.21 -3.76 1.75
H 1.71 3.60 0.39
C 1.59 3.31 1.43
H 2.13 1.45 3.86
H 4.18 1.04 -2.99
C -1.32 1.48 1.10
H 0.40 1.79 3.69
H 3.54 -0.61 -2.94
H 4.17 0.16 -1.45
H 1.37 -1.57 -2.86
C -1.61 -2.27 -2.50
H -0.14 -4.69 0.26
C 0.06 0.22 -0.40
C -1.54 2.39 2.18
H -3.21 -0.16 -1.21
C -0.02 1.07 0.71
O 1.23 -3.82 -1.78
C 0.88 -2.80 -1.25
C 1.22 1.20 3.30
H 2.07 -0.61 -0.34
H -2.03 3.85 3.85
H 0.68 3.76 1.84
H 1.02 0.15 3.46
O 0.51 -2.73 0.04
H -1.72 -2.88 -1.61
H 2.45 3.68 1.99
S 2.01 1.05 -2.05
C -1.82 3.16 3.07
H -2.60 -1.92 -2.79
C -1.06 -0.21 -1.09
H -0.66 -0.47 -3.16
C -2.33 0.18 -0.68

C#Cc1c(C)cc2c(c1P(C)C)[C@H](SC)[C@@H](C(=O)OC)[C@@H]2C, C18H23O2PS

Harmonic vibrations (cm^-1): 28, 31, 36, 50, 62, 68, 84, 107, 127, 135, 146, 147, 151, 156, 162, 181, 186, 189, 194, 196, 222, 236, 248, 257, 274, 296, 304, 329, 354, 360, 393, 404, 438, 469, 493, 521, 560, 614, 626, 651, 658, 675, 685, 720, 728, 738, 747, 766, 784, 828, 834, 852, 862, 890, 896, 923, 931, 944, 972, 975, 987, 997, 1032, 1039, 1062, 1063, 1075, 1111, 1132, 1185, 1191, 1205, 1216, 1219, 1229, 1242, 1272, 1285, 1297, 1311, 1325, 1334, 1353, 1354, 1380, 1409, 1418, 1435, 1460, 1464, 1474, 1475, 1477, 1478, 1486, 1487, 1489, 1496, 1499, 1503, 1507, 1509, 1598, 1636, 1789, 2151, 3034, 3036, 3036, 3038, 3040, 3052, 3064, 3082, 3096, 3106, 3112, 3118, 3121, 3122, 3124, 3130, 3139, 3144, 3146, 3152, 3166, 3179, 3458
Zero-point energy: 229.8 kcal/mol
Entropy at 298.15 K (vibrations below 60 cm^-1 counted as 60): 707.4 J/(mol K)
Rotational constants (GHz): 0.332, 0.186, 0.158

45
C#Cc1c(C)cc2c(c1P(C)C)[C@H](SC)[C@@H](C(=O)OC)[C@@H]2C
C 1.42 0.75 -1.85
H 3.83 -0.83 -0.80
C 1.04 2.96 -2.97
H -3.65 1.18 -0.29
H 0.49 -1.47 4.75
C -3.36 1.98 0.39
C 1.78 -1.51 -0.62
C -0.27 2.22 -0.94
H -0.98 -1.58 3.75
C -1.43 2.98 2.22
H -0.51 2.80 2.77
C -0.92 3.49 -1.03
H 1.39 3.90 -2.53
H -0.74 -4.62 -2.34
H 0.16 3.19 -3.56
C 0.73 1.96 -1.90
H -1.16 -5.45 -0.84
S 0.83 -0.46 2.64
O -1.31 -2.88 -0.49
C -0.59 1.29 0.08
H -4.18 2.12 1.10
C 0.15 0.10 0.09
H 3.22 -0.84 0.86
C 0.06 -1.01 1.09
H -2.21 3.23 2.93
H -3.21 2.90 -0.17
C 0.11 -1.68 3.75
C -1.40 4.59 -1.18
C -0.34 -5.10 -1.46
H -1.29 3.82 1.54
H 1.82 2.58 -3.63
P -1.90 1.43 1.36
H 1.81 -2.10 -1.54
H 0.31 -5.93 -1.74
C 1.13 -0.17 -0.85
O 0.49 -4.20 -0.73
C 0.82 -2.17 0.42
C -0.14 -3.09 -0.30
H 3.65 -2.36 0.07
H -0.97 -1.28 1.32
H 1.38 -2.77 1.13
H 0.39 -2.69 3.47
H -1.85 5.55 -1.29
H 2.18 0.54 -2.59
C 3.21 -1.38 -0.09

CC[C@H]1[C@H](NCn2nc(F)c(/C=N/O)c2F)C[C@]1(C#N)S(N)(=O)=O, C12H16F2N6O3S

Harmonic vibrations (cm^-1): 15, 22, 41, 47, 62, 66, 76, 99, 103, 113, 127, 132, 143, 175, 184, 204, 216, 225, 245, 273, 290, 298, 314, 323, 345, 363, 388, 394, 411, 416, 420, 424, 444, 474, 509, 532, 540, 566, 600, 613, 632, 646, 661, 705, 726, 778, 785, 799, 805, 844, 870, 918, 954, 958, 961, 965, 990, 1013, 1034, 1040, 1076, 1083, 1090, 1113, 1127, 1144, 1185, 1187, 1202, 1220, 1238, 1254, 1274, 1285, 1292, 1301, 1320, 1330, 1347, 1386, 1398, 1404, 1415, 1422, 1441, 1460, 1469, 1483, 1494, 1507, 1512, 1539, 1540, 1585, 1589, 1659, 1694, 2286, 3033, 3041, 3073, 3076, 3084, 3087, 3092, 3115, 3125, 3140, 3151, 3155, 3524, 3541, 3659, 3843
Zero-point energy: 189.3 kcal/mol
Entropy at 298.15 K (vibrations below 60 cm^-1 counted as 60): 690.6 J/(mol K)
Rotational constants (GHz): 0.327, 0.145, 0.128

40
CC[C@H]1[C@H](NCn2nc(F)c(/C=N/O)c2F)C[C@]1(C#N)S(N)(=O)=O
N -2.27 -1.19 -0.06
H 3.36 3.22 -1.02
H 3.07 -1.54 1.30
C -4.39 1.55 1.07
N -0.11 -1.35 -1.21
H 0.42 -0.07 1.91
C 3.42 -2.73 -0.47
F -3.19 0.25 -1.58
C -3.52 0.42 0.83
H -0.46 0.72 0.59
C 0.42 0.13 0.84
O 0.67 1.55 -1.85
C -2.95 -0.45 1.79
C -3.03 -0.12 -0.34
H -0.18 -0.51 -1.77
H 3.67 -2.58 -1.52
C 0.70 -1.13 -0.03
N -4.91 2.19 0.09
C 2.70 1.21 1.37
H 2.51 -3.31 -0.42
O -5.70 3.23 0.56
H 2.27 -0.46 -1.44
C 2.11 -0.60 -0.37
C -1.39 -1.94 -0.96
H -1.92 -2.05 -1.91
H -1.28 -2.91 -0.49
O 1.01 3.21 -0.03
H 2.94 2.35 -2.41
C 1.77 0.75 0.36
H 0.71 -2.05 0.55
F -3.12 -0.35 3.09
H 4.18 -0.80 0.16
N 2.94 2.38 -1.40
H -6.03 3.63 -0.25
N 3.46 1.54 2.17
S 1.45 2.09 -0.79
H 4.22 -3.31 -0.01
N -2.20 -1.40 1.29
C 3.26 -1.39 0.23
H -4.60 1.84 2.10

CC[C@H]1[C@H](NCn2nc(F)c(/C=N/O)c2F)C[C@@]1(C#N)S(N)(=O)=O, C12H16F2N6O3S

Harmonic vibrations (cm^-1): 11, 20, 30, 46, 60, 75, 76, 96, 102, 116, 123, 130, 138, 172, 190, 205, 225, 227, 242, 270, 291, 294, 303, 318, 344, 360, 394, 399, 415, 416, 425, 429, 448, 478, 499, 516, 530, 538, 606, 612, 623, 637, 662, 691, 709, 727, 781, 788, 832, 851, 886, 912, 918, 952, 958, 975, 996, 1015, 1021, 1043, 1076, 1081, 1101, 1131, 1137, 1164, 1178, 1190, 1203, 1216, 1246, 1256, 1276, 1280, 1292, 1312, 1319, 1336, 1352, 1392, 1408, 1415, 1422, 1425, 1450, 1466, 1480, 1488, 1496, 1506, 1513, 1527, 1553, 1582, 1587, 1641, 1707, 2286, 3035, 3040, 3053, 3075, 3083, 3091, 3093, 3118, 3127, 3129, 3144, 3154, 3526, 3546, 3667, 3843
Zero-point energy: 189.2 kcal/mol
Entropy at 298.15 K (vibrations below 60 cm^-1 counted as 60): 691.4 J/(mol K)
Rotational constants (GHz): 0.316, 0.146, 0.125

40
CC[C@H]1[C@H](NCn2nc(F)c(/C=N/O)c2F)C[C@@]1(C#N)S(N)(=O)=O
C -0.76 -2.28 -3.72
H -1.68 -1.77 -4.02
H 0.05 1.17 4.63
C 0.53 1.18 1.90
N 0.39 -3.14 -0.31
C -0.23 0.06 1.18
S 0.33 2.90 -0.32
C -0.53 -2.50 -2.31
H 0.55 -1.59 2.09
H 0.35 0.16 -1.03
F 1.58 -3.70 -2.15
H -1.42 0.73 3.78
N -0.36 -1.19 1.90
C 1.18 1.57 0.53
C -1.20 -2.16 1.27
H -1.20 -3.07 1.85
F -2.48 -1.46 -1.29
C 0.75 0.18 -0.02
O 0.65 4.11 0.37
O -0.36 -2.33 -5.87
H -1.23 0.40 0.89
N 3.74 2.08 0.56
H 0.46 3.02 2.99
H 1.33 0.73 2.49
C -0.76 1.56 4.01
C -1.34 -2.12 -1.26
H -1.31 2.28 4.60
H 0.39 2.78 -2.53
H -2.22 -1.78 1.19
H 1.70 3.65 -1.91
N 0.09 -2.66 -4.59
H -1.03 2.62 2.16
N 1.05 2.89 -1.78
O -1.02 2.48 -0.51
C 0.53 -3.14 -1.61
N -0.80 -2.51 -0.10
H 1.57 -0.53 0.07
H 0.34 -2.67 -6.43
C 2.60 1.87 0.54
C -0.21 2.20 2.74

CC[C@H]1[C@H](NCn2nc(F)c(/C=N\O)c2F)C[C@]1(C#N)S(N)(=O)=O, C12H16F2N6O3S

Harmonic vibrations (cm^-1): 34, 48, 54, 65, 72, 84, 106, 112, 121, 125, 141, 150, 162, 191, 201, 208, 225, 236, 259, 281, 291, 306, 330, 331, 359, 370, 393, 403, 434, 438, 447, 472, 505, 520, 539, 554, 558, 587, 602, 624, 628, 647, 678, 717, 732, 741, 791, 799, 817, 846, 875, 902, 923, 935, 954, 978, 990, 1000, 1014, 1049, 1077, 1091, 1096, 1111, 1122, 1141, 1185, 1189, 1199, 1221, 1239, 1259, 1280, 1290, 1299, 1315, 1334, 1336, 1339, 1375, 1384, 1396, 1399, 1410, 1427, 1452, 1467, 1484, 1493, 1509, 1512, 1532, 1554, 1586, 1596, 1644, 1704, 2285, 3029, 3044, 3065, 3069, 3080, 3092, 3097, 3120, 3129, 3155, 3164, 3193, 3468, 3527, 3650, 3826
Zero-point energy: 190.1 kcal/mol
Entropy at 298.15 K (vibrations below 60 cm^-1 counted as 60): 668.1 J/(mol K)
Rotational constants (GHz): 0.351, 0.181, 0.158

40
CC[C@H]1[C@H](NCn2nc(F)c(/C=N\O)c2F)C[C@]1(C#N)S(N)(=O)=O
H -2.21 3.86 1.97
S 1.21 1.09 1.43
H -3.23 2.55 0.11
N 2.56 0.64 0.67
H 3.34 1.27 0.81
C 0.14 1.60 0.08
C 0.31 -2.89 -0.13
H 2.76 -0.35 0.73
H -0.17 0.73 -1.92
C -2.07 -2.07 -0.03
N -0.69 -2.40 -2.06
C -0.17 0.42 -0.87
O 2.97 -2.41 0.96
F 1.07 -2.65 -3.47
O 0.61 -0.09 1.98
H -2.39 0.40 -1.03
N -0.85 -2.56 -0.71
H -2.82 -2.05 -0.82
C -2.17 2.83 0.07
H -1.29 -0.84 1.37
F 0.33 -3.11 1.16
H -0.87 4.33 0.94
C 2.71 -3.33 -1.04
H 3.65 -2.48 1.64
N -1.94 -0.80 0.59
H -2.49 4.91 0.57
C 0.69 2.78 -0.55
H -1.95 3.05 -0.98
C -1.37 1.62 0.52
C -1.92 4.05 0.94
N 1.13 3.71 -1.09
C -1.61 0.31 -0.27
C 1.30 -2.99 -1.09
O 1.46 2.24 2.23
H -2.34 -2.81 0.72
C 0.56 -2.68 -2.25
N 3.56 -3.11 -0.11
H 0.49 -0.43 -0.75
H 3.14 -3.81 -1.91
H -1.48 1.48 1.60

CN(C)[C@H]1COC(=O)[C@@H]1[SiH3], C6H13NO2Si

Harmonic vibrations (cm^-1): 64, 103, 110, 134, 150, 185, 239, 261, 274, 296, 384, 425, 471, 528, 561, 612, 669, 696, 779, 797, 870, 906, 934, 952, 962, 964, 1002, 1044, 1072, 1088, 1103, 1123, 1142, 1186, 1195, 1210, 1234, 1269, 1311, 1329, 1393, 1422, 1449, 1477, 1491, 1507, 1510, 1522, 1531, 1830, 2251, 2256, 2286, 2951, 2965, 3054, 3073, 3076, 3088, 3090, 3124, 3136, 3140
Zero-point energy: 117.6 kcal/mol
Entropy at 298.15 K (vibrations below 60 cm^-1 counted as 60): 432.5 J/(mol K)
Rotational constants (GHz): 1.460, 0.987, 0.771

23
CN(C)[C@H]1COC(=O)[C@@H]1[SiH3]
O 1.05 -1.58 1.28
C -0.20 1.22 -2.02
H -3.01 0.80 0.94
C 0.28 -1.85 0.10
H 2.34 -0.50 -0.71
C 0.74 -0.36 1.79
H 1.92 1.18 -0.37
H 0.93 -2.29 -0.64
Si -2.00 0.18 1.83
N 0.46 0.05 -1.46
H -1.21 0.95 -2.32
H -1.31 -0.69 -0.77
H -0.51 -2.56 0.37
H 0.34 1.54 -2.91
H -0.10 1.33 0.82
O 1.26 0.07 2.78
H -2.34 -1.24 2.02
H 2.36 0.69 -2.00
C -0.31 -0.52 -0.37
C 1.84 0.37 -1.11
H -0.25 2.07 -1.33
C -0.33 0.28 0.95
H -1.95 0.88 3.12